# Proton affinities, computed (gas phase, 298.15 K, machine-learned potential, ±0.7 kcal/mol)

## O=C(NCCC1CCCO1)Nc1ccnnc1

ion formed: atom; proton affinity (kcal/mol)
O=C(NCCC1CCCO1)Nc1cc[nH+]nc1: N; 237.5
O=C(NCCC1CCCO1)Nc1ccn[nH+]c1: N; 235.7
[OH+]=C(NCCC1CCCO1)Nc1ccnnc1: O; 222.0

## O=C(NCCCc1ccccc1)c1nc(SC=NO)oc1Br

ON=CSc1nc(C(=[OH+])NCCCc2ccccc2)c(Br)o1: O; 217.2
O=C(NCCCc1ccccc1)c1[nH+]c(SC=NO)oc1Br: N; 210.6
O=C(NCCCc1ccccc1)c1nc(SC=[NH+]O)oc1Br: N; 204.9
O=C(NCCCc1ccccc1)c1nc([SH+]C=NO)oc1Br: S; 175.8

## O=C(NCCc1cccc2ccc3c(c12)NCCC3)c1nnon1

O=C(NCCc1cccc2ccc3c(c12)[NH2+]CCC3)c1nnon1: N; 233.9
[OH+]=C(NCCc1cccc2ccc3c(c12)NCCC3)c1nnon1: O; 217.7
O=C(NCCc1cccc2ccc3c(c12)NCCC3)c1non[nH+]1: N; 195.2
O=C(NCCc1cccc2ccc3c(c12)NCCC3)c1nno[nH+]1: N; 194.7
O=C(NCCc1cccc2ccc3c(c12)NCCC3)c1n[nH+]on1: N; 192.8

## O=C(NCO)C1CCCC1

OCNC(=[OH+])C1CCCC1: O; 213.4